## Bond dissociation enthalpies of N=C(N)Cc1ccc(Cl)cc1, calculated (gas phase, 298.15 K, machine-learned potential, ±2 kJ/mol)

{"bond": "C-C", "radicals_formed": "N=[C]N + [CH2]c1ccc(Cl)cc1", "bond_dissociation_enthalpy_kj_per_mol": 325}
{"bond": "C-H", "radicals_formed": "N=C(N)[CH]c1ccc(Cl)cc1 + [H]", "bond_dissociation_enthalpy_kj_per_mol": 360}
{"bond": "N-H", "radicals_formed": "[N]=C(N)Cc1ccc(Cl)cc1 + [H]", "bond_dissociation_enthalpy_kj_per_mol": 401}
{"bond": "C-Cl", "radicals_formed": "N=C(N)Cc1cc[c]cc1 + [Cl]", "bond_dissociation_enthalpy_kj_per_mol": 406}
{"bond": "C-C", "radicals_formed": "[CH2]C(=N)N + Clc1cc[c]cc1", "bond_dissociation_enthalpy_kj_per_mol": 406}
{"bond": "C-N", "radicals_formed": "N=[C]Cc1ccc(Cl)cc1 + [NH2]", "bond_dissociation_enthalpy_kj_per_mol": 409}
{"bond": "N-H", "radicals_formed": "[NH]C(=N)Cc1ccc(Cl)cc1 + [H]", "bond_dissociation_enthalpy_kj_per_mol": 422}
{"bond": "C-H", "radicals_formed": "N=C(N)Cc1[c]cc(Cl)cc1 + [H]", "bond_dissociation_enthalpy_kj_per_mol": 473}
{"bond": "C-H", "radicals_formed": "N=C(N)Cc1c[c]c(Cl)cc1 + [H]", "bond_dissociation_enthalpy_kj_per_mol": 479}